**Geometry, calculated (gas phase, Å, at the energy minimum)**

**CC(C)[C@H]1CCN[C@@H]2CN[C@@H]2C1, C10H20N2**

Rotational constants (GHz): 1.520, 0.673, 0.546

32
C10H20N2
H 1.0299 1.9289 -1.2140
C -2.5316 0.2730 -0.0469
H 0.3120 0.1569 1.1504
H 2.6649 0.8209 0.6248
C -0.1156 -0.7414 -0.7158
C 2.4849 -1.2552 1.0507
H 3.8804 -0.3585 -1.1376
H -1.3075 1.7278 -1.5833
H -1.5444 1.4480 1.2733
C 2.1839 -0.0498 0.1665
H -3.2389 0.4473 -0.8566
H -3.9282 -1.1328 0.8974
H -3.2217 0.0106 2.0691
H 2.4103 -1.1496 -1.6902
H -1.8771 -2.3116 1.2810
C 0.6757 0.2607 0.1239
H 2.1006 -1.1088 2.0600
C 0.4458 1.7096 -0.3156
C -1.5622 -0.9230 -0.2890
H 0.3553 -1.7267 -0.6521
H 0.8369 2.3640 0.4691
H -2.0509 -1.6205 -0.9817
C -3.0426 -0.5445 1.1483
H -0.0883 -0.4623 -1.7738
C 2.7989 -0.2470 -1.2164
H 2.5999 0.5932 -1.8809
H -1.0964 3.1710 -0.6206
C -1.0118 2.0828 -0.5937
N -1.9759 1.5455 0.3627
N -1.7776 -1.3173 1.1249
H 3.5594 -1.4277 1.1155
H 2.0318 -2.1635 0.6505

**CNS(=O)(=O)c1cccc(C(F)(F)F)c1, C8H8F3NO2S**

Rotational constants (GHz): 1.007, 0.320, 0.287

23
C8H8F3NO2S
H 2.1506 2.6690 -0.8218
H -2.4303 -0.0630 -0.0218
C 1.6428 0.7769 -1.7080
O 0.2014 -3.2210 -0.9541
C 1.6729 1.7118 -0.6769
F 1.4742 3.6147 1.2744
C 1.0874 1.4095 0.5453
H 1.0117 -1.1964 -2.3013
F -0.0337 2.4764 2.3117
C 0.4683 0.1801 0.7526
H 2.1068 1.0075 -2.6555
C 1.1445 2.3871 1.6837
H -3.7733 -1.1933 -0.2891
S -0.3902 -2.2837 -0.0592
F 2.0469 2.0193 2.6008
H 0.0289 -0.0721 1.7073
C 1.0265 -0.4517 -1.5185
N -1.9130 -2.0560 -0.5904
C 0.4396 -0.7381 -0.2876
H -2.7764 -1.3454 1.1591
C -2.7652 -1.0954 0.1027
O -0.4720 -2.5046 1.3457
H -1.9483 -2.0315 -1.5994

**COC(=O)c1cc(O)nc(N(C)C)c1, C9H12N2O3**

Rotational constants (GHz): 1.120, 0.429, 0.313

26
C9H12N2O3
O 1.2752 2.6159 0.9656
C 0.0592 0.1072 0.5690
H 0.8979 -1.9285 2.4891
H -0.0145 1.3696 -2.5924
H -0.5426 -2.6741 3.2023
C -0.7354 -0.5519 -1.9355
N -0.8246 -2.0454 1.2535
H -0.2699 -3.9251 0.4419
O 1.0347 3.0972 -1.2116
C 1.6569 4.3576 -0.9409
H 2.6617 4.2061 -0.5560
C -0.1948 -1.8814 2.5464
H 0.3891 0.3753 1.5578
H -1.9144 -3.3908 0.0891
N -0.9330 -1.4368 -0.9736
H -1.5032 -3.9427 1.7194
H 1.0762 4.9147 -0.2106
C -1.1412 -3.4019 0.8490
C -0.5592 -1.1193 0.2784
O -1.1306 -0.9076 -3.1768
H -0.4763 -0.9303 2.9936
H -1.4965 -1.7949 -3.0946
C 0.9042 2.3059 -0.1391
H 1.6826 4.8780 -1.8908
C -0.1508 0.6973 -1.7631
C 0.2496 1.0058 -0.4699

**COC(=O)[C@H]1C[C@H]1/C=C\CN, C8H13NO2**

Rotational constants (GHz): 2.305, 0.476, 0.443

24
C8H13NO2
H 0.8636 4.1518 -1.9209
C -0.5717 -0.8168 -0.3381
H 0.4855 1.8157 1.6696
H -0.9990 -0.3169 -1.1979
H 2.5782 3.9017 -1.4880
H 1.4332 -3.2915 0.2776
O 1.2901 2.7769 -0.4250
C 1.6231 3.4196 -1.6600
H -0.3923 -4.7495 0.0332
H -1.3034 -3.9079 1.0703
C -0.1397 1.4697 0.8619
H -1.8975 1.1661 2.1762
C 0.1249 2.1092 -0.4453
O -0.5888 2.0512 -1.4171
N -0.3481 -4.1712 0.8628
C -1.5436 1.0359 1.1656
H -0.2734 -2.5445 -1.4476
C 0.4384 -2.9651 0.5839
H 0.5663 -2.4261 1.5205
H -2.2620 1.2160 0.3792
H -0.1201 -0.5145 1.7726
C -0.5126 -0.0164 0.8990
C -0.1506 -2.0798 -0.4742
H 1.6994 2.6865 -2.4585

**CC(=O)[C@H]([C@H](C)c1cncnn1)C(C)(C)C, C12H19N3O**

Rotational constants (GHz): 0.968, 0.372, 0.335

35
C12H19N3O
H 2.6504 1.4531 -0.1297
N -1.8985 -0.4547 3.4026
H -3.1796 1.2778 0.3117
H 0.2907 -3.0475 -0.1803
C 0.4490 2.1022 1.0410
H 1.0852 1.6802 1.8174
H 0.7977 2.0083 -1.8565
H 2.0739 -2.0691 -1.2398
C 1.4149 0.0103 -1.2329
C 2.7336 0.4877 -0.6191
C -3.1798 -0.1940 3.1826
H 2.5136 -1.1538 -2.6771
H -3.8633 -0.5230 3.9521
C -1.4470 0.5696 1.3985
C -2.8173 0.7966 1.2117
C -0.6953 -2.6025 -0.0566
C 1.7226 -1.3135 -1.9441
H 1.6559 1.0842 -3.0831
N -1.0122 -0.0591 2.4853
C -0.7200 -1.2060 -0.6120
H 1.0698 2.6108 0.3088
H 0.8541 -0.6899 0.7341
H 0.8553 -1.7059 -2.4753
C 0.3475 -0.2289 -0.1184
H 3.4865 0.5775 -1.4036
C -0.4110 1.0156 0.3958
H -0.9552 1.4378 -0.4500
H -0.8864 -2.5498 1.0175
H 3.0995 -0.2328 0.1140
H -0.1940 2.8508 1.5047
O -1.5805 -0.8448 -1.3898
C 0.9242 1.0111 -2.2774
H -1.4522 -3.2124 -0.5403
N -3.7050 0.4191 2.1127
H -0.0270 0.6950 -2.7044

**CCNC(=O)OCc1ccccc1, C10H13NO2**

Rotational constants (GHz): 1.489, 0.431, 0.389

26
C10H13NO2
O 1.6626 0.1302 0.7130
H -0.6296 -4.5435 -0.3228
H -0.7893 -2.8089 -0.6217
C 0.1989 1.8803 -0.1193
H -2.0059 3.8066 1.6008
H 1.6004 -3.4918 -0.7065
H -0.2263 0.8733 -1.9597
C -0.3106 2.7055 0.8822
H -2.5595 1.7002 -2.0861
C -0.6202 1.5224 -1.1902
C 1.0939 -3.3787 0.2495
H 1.4237 -1.9116 1.7675
C -1.6209 3.1654 0.8205
H -3.4527 3.1588 -0.2985
N 1.4565 -2.0782 0.7787
C 1.4595 -0.9881 -0.0217
H -0.9237 -3.4404 1.0248
C 1.6052 1.3648 -0.0265
H 1.4944 -4.1299 0.9282
H 2.2306 2.0488 0.5412
H 2.0333 1.2043 -1.0125
C -2.4335 2.8022 -0.2482
C -0.4058 -3.5536 0.0731
H 0.3230 2.9878 1.7133
C -1.9309 1.9819 -1.2530
O 1.3271 -1.0079 -1.2260